Acidities of COC(=O)N1CCC(C=O)C1 (computed, isolated molecules, 298.15 K, ±2 kJ/mol):

ion formed,atom,deprotonation enthalpy (kJ/mol)
COC(=O)N1CC[C-](C=O)C1,C,1488